Enthalpies of isomers (calculated, isolated molecules, 298.15 K, ±1.5 kJ/mol)

C10H22NO5PS2:

| isomer | ΔH relative to the lowest isomer listed (kJ/mol) |
| --- | --- |
| CP(C)N1CC[C@H](S(=O)(=O)CS(C)(=O)=O)[C@H]1CCO | 0.0 |
| CP(C)N1CC[C@H](S(=O)(=O)CS(C)(=O)=O)[C@@H]1CCO | 12.4 |

C6H10O4:

| isomer | ΔH relative to the lowest isomer listed (kJ/mol) |
| --- | --- |
| O=C(CCO)[C@H](O)[C@H]1CO1 | 202.1 |
| CC(=O)OC[C@H](O)[C@@H]1CO1 | 150.5 |
| CC(=O)C[C@H](CO)C(=O)O | 0.0 |